Acidities, calculated (isolated molecules, 298.15 K, ±2 kJ/mol):

CC(=O)Oc1ccc(CO)nc1:

| ion formed | atom | deprotonation enthalpy (kJ/mol) |
| --- | --- | --- |
| [CH2-]C(=O)Oc1ccc(CO)nc1 | C | 1483 |
| CC(=O)Oc1ccc(C[O-])nc1 | O | 1536 |

CSC(O)C(=O)CBr:

| ion formed | atom | deprotonation enthalpy (kJ/mol) |
| --- | --- | --- |
| CSC(O)C(=O)[CH-]Br | C | 1434 |
| CS[C-](O)C(=O)CBr | C | 1435 |

COc1ccc(N(C(=O)O)N(C)C)cc1:

| ion formed | atom | deprotonation enthalpy (kJ/mol) |
| --- | --- | --- |
| COc1ccc(N(C(=O)[O-])N(C)C)cc1 | O | 1403 |

COc1ccc(COC=CS(C)(=O)=O)cc1:

| ion formed | atom | deprotonation enthalpy (kJ/mol) |
| --- | --- | --- |
| [CH2-]S(=O)(=O)C=COCc1ccc(OC)cc1 | C | 1535 |

NC(=O)CC(=O)OC(=O)CCF:

| ion formed | atom | deprotonation enthalpy (kJ/mol) |
| --- | --- | --- |
| NC(=O)[CH-]C(=O)OC(=O)CCF | C | 1375 |
| NC(=O)CC(=O)OC(=O)[CH-]CF | C | 1406 |
| [NH-]C(=O)CC(=O)OC(=O)CCF | N | 1431 |